Computed conformers (isolated molecules, atoms numbered as in the SMILES, hydrogens last, machine-learned potential, ±0.4 kJ/mol):

**COC[SiH2]Cc1ccc(Cl)cc1**

conformer	shape	energy above the lowest (kJ/mol)
1	C1-O2-C3-Si4 -178°; O2-C3-Si4-C5 55°; C3-Si4-C5-C6 54°; Si4-C5-C6-C7 -90°	0.00
2	C1-O2-C3-Si4 -179°; O2-C3-Si4-C5 -55°; C3-Si4-C5-C6 179°; Si4-C5-C6-C7 -87°	6.06
3	C1-O2-C3-Si4 177°; O2-C3-Si4-C5 175°; C3-Si4-C5-C6 54°; Si4-C5-C6-C7 82°	7.70
4	C1-O2-C3-Si4 -82°; O2-C3-Si4-C5 -52°; C3-Si4-C5-C6 -57°; Si4-C5-C6-C7 -90°	8.06

**CO[C@]12CC[C@H](CO)[C@]1(F)C[C@@H](C(=O)Nc1nnc(N)o1)[C@@H](O)C2**

conformer	shape	energy above the lowest (kJ/mol)
1	C1-O2-C3-C4 -75°; C5-C6-C7-O8 168°; C6-C7-O8-H35 171°; C11-C12-C13-O14 119°; C12-C13-N15-C16 -18°; O2 on C3 axial; C4 on C3 equatorial; C6 on C9 equatorial; F10 on C9 axial; C13 on C12 axial; O23 on C22 equatorial; hydrogen bond O23-H···O14 2.06 Å	0.00
2	C1-O2-C3-C4 -54°; C5-C6-C7-O8 -51°; C6-C7-O8-H35 -32°; C11-C12-C13-O14 -43°; C12-C13-N15-C16 175°; O2 on C3 axial; C4 on C3 equatorial; C6 on C9 equatorial; F10 on C9 axial; C13 on C12 axial; O23 on C22 equatorial; hydrogen bond O8-H···O2 1.86 Å; hydrogen bond N15-H···O23 1.88 Å	0.15
3	C1-O2-C3-C4 -75°; C5-C6-C7-O8 172°; C6-C7-O8-H35 -70°; C11-C12-C13-O14 130°; C12-C13-N15-C16 -173°; O2 on C3 axial; C4 on C3 equatorial; C6 on C9 equatorial; F10 on C9 axial; C13 on C12 axial; O23 on C22 equatorial; hydrogen bond O23-H···O14 1.98 Å	2.52
4	C1-O2-C3-C4 -74°; C5-C6-C7-O8 63°; C6-C7-O8-H35 -176°; C11-C12-C13-O14 129°; C12-C13-N15-C16 180°; O2 on C3 axial; C4 on C3 equatorial; C6 on C9 equatorial; F10 on C9 axial; C13 on C12 axial; O23 on C22 equatorial; hydrogen bond O23-H···O14 1.98 Å	6.83
5	C1-O2-C3-C4 -56°; C5-C6-C7-O8 63°; C6-C7-O8-H35 -179°; C11-C12-C13-O14 -44°; C12-C13-N15-C16 174°; O2 on C3 axial; C4 on C3 equatorial; C6 on C9 equatorial; F10 on C9 axial; C13 on C12 axial; O23 on C22 equatorial; hydrogen bond N15-H···O23 1.88 Å	9.42

**CO[C@]12CC[C@@H](CO)[C@]1(F)C[C@H](C(=O)Nc1nnc(N)o1)[C@H](O)C2**

conformer	shape	energy above the lowest (kJ/mol)
1	C1-O2-C3-C4 -53°; C5-C6-C7-O8 -176°; C6-C7-O8-H35 69°; C11-C12-C13-O14 88°; C12-C13-N15-C16 -177°; O2 on C3 axial; C4 on C3 equatorial; C6 on C9 equatorial; F10 on C9 axial; C13 on C12 equatorial; O23 on C22 axial; hydrogen bond N15-H···O23 1.86 Å; hydrogen bond O23-H···O2 1.86 Å	0.00
2	C1-O2-C3-C4 -55°; C5-C6-C7-O8 -62°; C6-C7-O8-H35 -64°; C11-C12-C13-O14 -14°; C12-C13-N15-C16 -14°; O2 on C3 axial; C4 on C3 equatorial; C6 on C9 equatorial; F10 on C9 axial; C13 on C12 equatorial; O23 on C22 axial; hydrogen bond O23-H···O2 1.96 Å	2.50
3	C1-O2-C3-C4 -52°; C5-C6-C7-O8 46°; C6-C7-O8-H35 62°; C11-C12-C13-O14 74°; C12-C13-N15-C16 -179°; O2 on C3 axial; C4 on C3 equatorial; C6 on C9 equatorial; F10 on C9 axial; C13 on C12 equatorial; O23 on C22 axial; hydrogen bond N15-H···O23 1.85 Å; hydrogen bond O23-H···O2 1.87 Å	3.90
4	C1-O2-C3-C4 -79°; C5-C6-C7-O8 -66°; C6-C7-O8-H35 176°; C11-C12-C13-O14 -103°; C12-C13-N15-C16 -170°; O2 on C3 axial; C4 on C3 equatorial; C6 on C9 equatorial; F10 on C9 axial; C13 on C12 equatorial; O23 on C22 axial; hydrogen bond O23-H···O14 1.94 Å	11.88
5	C1-O2-C3-C4 -54°; C5-C6-C7-O8 -62°; C6-C7-O8-H35 -66°; C11-C12-C13-O14 -9°; C12-C13-N15-C16 175°; O2 on C3 axial; C4 on C3 equatorial; C6 on C9 equatorial; F10 on C9 axial; C13 on C12 equatorial; O23 on C22 axial; hydrogen bond O23-H···O2 1.97 Å	12.31

**O=C(Cc1ccc([N+](=O)[O-])cc1)C(F)(F)F**

conformer	shape	energy above the lowest (kJ/mol)
1	O1-C2-C3-C4 2°; C2-C3-C4-C5 -78°; C6-C7-N8-O9 0°; O1-C2-C13-F14 119°	0.00
2	O1-C2-C3-C4 0°; C2-C3-C4-C5 -90°; C6-C7-N8-O9 -1°; O1-C2-C13-F14 -121°	0.00
3	O1-C2-C3-C4 -77°; C2-C3-C4-C5 73°; C6-C7-N8-O9 0°; O1-C2-C13-F14 -114°	0.40
4	O1-C2-C3-C4 -112°; C2-C3-C4-C5 -107°; C6-C7-N8-O9 -179°; O1-C2-C13-F14 -146°	1.72